Computed proton affinities (gas phase, 298.15 K, ±2 kJ/mol)

**Fc1cccc(S)n1**

| ion formed | atom | proton affinity (kJ/mol) |
| --- | --- | --- |
| Fc1cccc(S)[nH+]1 | N | 877 |
| Fc1cccc([SH2+])n1 | S | 763 |

**N#Cc1cccc(N)n1**

| ion formed | atom | proton affinity (kJ/mol) |
| --- | --- | --- |
| N#Cc1cccc(N)[nH+]1 | N | 895 |
| N#Cc1cccc([NH3+])n1 | N | 827 |
| [NH+]#Cc1cccc(N)n1 | N | 821 |